Bond lengths and angles (computed, isolated molecules, atoms numbered as in the SMILES, hydrogens last)

**CC(=O)OC1=C[C@H](CO)C1**

| bond | length (Å) |
| --- | --- |
| C1-C2 | 1.497 |
| C2=O3 | 1.197 |
| C2-O4 | 1.367 |
| O4-C5 | 1.366 |
| C5=C6 | 1.340 |
| C6-C7 | 1.523 |
| C7-C8 | 1.517 |
| C8-O9 | 1.416 |
| C7-C10 | 1.566 |
| C10-C5 | 1.497 |

| angle | value (degrees) |
| --- | --- |
| C1-C2-O3 | 126.5 |
| C1-C2-O4 | 110.1 |
| O3-C2-O4 | 123.4 |
| C2-O4-C5 | 118.4 |
| O4-C5-C6 | 137.9 |
| O4-C5-C10 | 125.0 |
| C6-C5-C10 | 97.1 |
| C5-C6-C7 | 91.6 |
| C6-C7-C8 | 116.1 |
| C6-C7-C10 | 87.1 |
| C8-C7-C10 | 115.5 |
| C7-C8-O9 | 112.9 |
| C7-C10-C5 | 84.3 |

**CP(C)[C@H]1C[C@H]1c1ccc(C#N)cc1**

| bond | length (Å) |
| --- | --- |
| C1-P2 | 1.836 |
| P2-C3 | 1.837 |
| P2-C4 | 1.821 |
| C4-C5 | 1.506 |
| C5-C6 | 1.498 |
| C6-C7 | 1.485 |
| C7:C8 | 1.398 |
| C8:C9 | 1.386 |
| C9:C10 | 1.396 |
| C10-C11 | 1.434 |
| C11#N12 | 1.158 |
| C10:C13 | 1.395 |
| C13:C14 | 1.387 |
| C6-C4 | 1.526 |
| C14:C7 | 1.397 |

| angle | value (degrees) |
| --- | --- |
| C1-P2-C3 | 99.6 |
| C1-P2-C4 | 99.0 |
| C3-P2-C4 | 98.1 |
| P2-C4-C5 | 119.4 |
| P2-C4-C6 | 120.6 |
| C5-C4-C6 | 59.2 |
| C4-C5-C6 | 61.0 |
| C5-C6-C7 | 124.1 |
| C5-C6-C4 | 59.7 |
| C7-C6-C4 | 122.1 |
| C6-C7-C8 | 118.1 |
| C6-C7-C14 | 123.5 |
| C8-C7-C14 | 118.4 |
| C7-C8-C9 | 121.4 |

**CC(=O)N[C@H]1C=CCC[C@H]1[C@H]1CO1**

| bond | length (Å) |
| --- | --- |
| C1-C2 | 1.509 |
| C2=O3 | 1.219 |
| C2-N4 | 1.361 |
| N4-C5 | 1.459 |
| C5-C6 | 1.503 |
| C6=C7 | 1.335 |
| C7-C8 | 1.500 |
| C8-C9 | 1.523 |
| C9-C10 | 1.524 |
| C10-C11 | 1.501 |
| C11-C12 | 1.455 |
| C12-O13 | 1.436 |
| C10-C5 | 1.535 |
| O13-C11 | 1.433 |

| angle | value (degrees) |
| --- | --- |
| C1-C2-O3 | 122.0 |
| C1-C2-N4 | 115.5 |
| O3-C2-N4 | 122.5 |
| C2-N4-C5 | 122.4 |
| N4-C5-C6 | 108.7 |
| N4-C5-C10 | 113.1 |
| C6-C5-C10 | 111.2 |
| C5-C6-C7 | 123.3 |
| C6-C7-C8 | 123.6 |
| C7-C8-C9 | 111.6 |
| C8-C9-C10 | 110.3 |
| C9-C10-C11 | 111.5 |
| C9-C10-C5 | 110.5 |
| C11-C10-C5 | 112.1 |